Calculated geometry and vibrations (gas phase, Å, at the energy minimum):

NCCC(=O)c1cccc(C(=O)O)c1, C10H11NO3

25
C10H11NO3
H 0.8462 -3.6756 1.3682
C -0.2860 0.2359 0.6467
O 0.3569 4.4102 -1.5772
C 0.3376 3.0708 -1.7283
C -0.0547 -3.5088 -0.4412
H -0.7326 2.8250 2.7975
H -1.0360 -3.8048 -0.0569
H 0.2135 0.4710 -1.4456
C 0.0250 2.3522 -0.4687
C 0.0017 0.9592 -0.5057
C -0.5279 2.3039 1.8735
N 1.0536 -3.9302 0.4114
H 0.0722 -3.9752 -1.4174
H -0.7735 0.3383 2.7216
H 0.9508 -1.6912 -0.9883
C -0.3241 -1.2601 0.6606
C -0.0298 -2.0030 -0.6220
H -0.7635 -1.6894 -1.3698
C -0.5515 0.9183 1.8375
H 0.5677 4.7709 -2.4471
H 1.1485 -4.9359 0.3881
H -0.2162 4.1063 0.7403
O -0.5943 -1.8514 1.6884
C -0.2384 3.0273 0.7205
O 0.5549 2.5362 -2.7860

Frequencies (harmonic, cm-1): 35, 47, 60, 99, 141, 158, 180, 217, 262, 313, 334, 360, 420, 428, 436, 473, 534, 572, 618, 639, 665, 698, 731, 768, 837, 844, 874, 905, 936, 955, 972, 1017, 1018, 1023, 1066, 1111, 1121, 1130, 1173, 1186, 1207, 1232, 1267, 1316, 1348, 1356, 1388, 1405, 1433, 1448, 1471, 1508, 1519, 1632, 1654, 1658, 1741, 1800, 3009, 3035, 3083, 3089, 3196, 3212, 3215, 3223, 3513, 3598, 3779
Zero-point energy: 524.5 kJ/mol
Entropy at 298.15 K (vibrations below 60 cm^-1 counted as 60): 476.9 J/(mol K)
Rotational constants (GHz): 1.346, 0.352, 0.286

CN(C)CC(N)CN(C)C, C7H19N3

29
C7H19N3
C 0.9024 -0.7578 0.7625
C 2.2173 -1.2431 2.6953
C 2.3043 0.9294 1.7438
H 2.6123 -0.8352 3.6242
H 3.1555 0.6773 1.0910
C -0.2296 0.0969 0.2204
H -1.1590 -1.4815 -0.8504
H 1.7361 1.7268 1.2705
H -0.8166 2.1397 -1.5372
C -1.3231 1.5160 -2.2702
H 0.1673 1.0986 0.0071
H 0.0691 -0.6147 -1.7977
N -1.8336 0.3070 -1.6484
N -1.3077 0.1101 1.1955
N 1.4561 -0.2212 1.9996
H 1.6884 -0.8721 -0.0039
C -0.7571 -0.4920 -1.0761
H -0.9743 0.4930 2.0699
C -2.5717 -0.4705 -2.6270
H -2.0758 0.6695 0.8502
H -3.3826 0.1311 -3.0350
H -0.6142 1.2941 -3.0841
H 0.4954 -1.7471 0.9795
H 3.0638 -1.6138 2.0957
H -2.1520 2.0875 -2.6836
H 2.6953 1.3079 2.6868
H -1.9356 -0.8018 -3.4631
H -2.9997 -1.3499 -2.1498
H 1.5694 -2.0840 2.9345

Frequencies (harmonic, cm-1): 36, 67, 69, 115, 135, 221, 249, 257, 262, 262, 282, 324, 381, 382, 412, 416, 445, 480, 510, 600, 845, 847, 897, 915, 941, 1022, 1066, 1067, 1076, 1077, 1086, 1122, 1124, 1164, 1166, 1194, 1198, 1255, 1270, 1304, 1309, 1319, 1322, 1351, 1390, 1415, 1439, 1442, 1454, 1466, 1468, 1486, 1492, 1494, 1495, 1504, 1505, 1509, 1509, 1517, 1518, 1618, 2915, 2924, 2934, 2934, 2939, 2941, 2970, 3068, 3074, 3078, 3078, 3084, 3084, 3126, 3127, 3130, 3130, 3509, 3606
Zero-point energy: 707.1 kJ/mol
Entropy at 298.15 K (vibrations below 60 cm^-1 counted as 60): 460.1 J/(mol K)
Rotational constants (GHz): 2.965, 0.554, 0.530

C[Si](C)(C)[C@]1(CCCc2cccnc2)CCCCOC1, C17H29NOSi

49
C17H29NOSi
C 0.6854 -2.8656 -0.8376
H 1.9593 -0.5103 -2.7653
Si 1.3405 -1.1508 -0.4652
H 1.5702 1.4297 0.8119
C 1.3166 -0.0718 -1.9993
H -0.7777 -0.8642 2.7017
H -2.3313 -1.2683 0.0786
C 0.2817 -0.3019 0.8880
H 0.5586 0.3123 4.1316
H 3.6530 -0.4168 0.1612
C -1.9252 -0.4662 -0.5398
C 2.1118 0.4577 2.6516
H -1.4143 -0.9440 -1.3775
C -2.5237 2.7405 -1.7554
O 0.8841 -2.0841 2.4360
H -2.7793 3.0811 -0.7600
C -0.1997 -1.3415 1.8992
H 1.7098 0.9234 -1.7801
H -1.3865 3.8214 -4.7466
H 0.3537 1.4967 2.0611
C -1.7485 3.1525 -3.9768
C 1.0790 0.8255 1.5822
H -3.6142 0.8480 -0.2636
C 3.1425 -1.3655 -0.0068
H 2.8847 -0.1938 2.2472
H -2.4070 -0.0103 -3.6917
H -0.5977 1.2081 -0.3695
H 3.6469 -1.8651 -0.8375
H 0.3255 0.0569 -2.4348
N -1.8689 1.8678 -4.3231
H -0.3552 -2.8800 -1.1595
H 2.2229 -2.2178 3.9059
C -2.6527 1.3956 -2.0847
H 0.7749 -3.4930 0.0509
C -0.9508 0.3895 0.2638
H 1.2844 -3.3217 -1.6285
H 3.2565 -1.9880 0.8800
C 1.4993 -0.1885 3.8919
H -3.8119 -0.3130 -1.5656
C 1.2850 -1.6899 3.7359
H -0.8576 -2.0634 1.4143
H 2.6071 1.3846 2.9475
H -1.9550 4.6862 -2.4901
C -2.0656 3.6352 -2.7140
H -1.5133 0.8659 1.0791
C -3.0947 0.3587 -1.0906
H 2.1504 -0.0424 4.7562
H 0.5592 -2.0464 4.4758
C -2.3124 1.0272 -3.3876

Frequencies (harmonic, cm-1): 12, 36, 39, 69, 72, 96, 114, 138, 151, 157, 176, 182, 190, 193, 207, 222, 231, 244, 252, 259, 286, 300, 340, 347, 357, 388, 400, 411, 450, 506, 541, 554, 581, 634, 636, 654, 682, 692, 698, 727, 752, 767, 770, 790, 800, 824, 829, 857, 862, 867, 877, 891, 923, 933, 947, 962, 972, 986, 1002, 1016, 1039, 1044, 1056, 1063, 1091, 1105, 1108, 1130, 1143, 1158, 1170, 1198, 1218, 1232, 1247, 1252, 1268, 1277, 1279, 1287, 1294, 1295, 1310, 1323, 1339, 1355, 1366, 1368, 1376, 1378, 1398, 1405, 1408, 1417, 1458, 1458, 1461, 1465, 1470, 1472, 1481, 1486, 1491, 1494, 1496, 1497, 1502, 1513, 1514, 1522, 1621, 1641, 2968, 2976, 2982, 2996, 3023, 3024, 3025, 3027, 3034, 3034, 3042, 3046, 3051, 3068, 3074, 3082, 3091, 3095, 3096, 3100, 3105, 3114, 3115, 3123, 3126, 3144, 3172, 3178, 3206
Zero-point energy: 1132.9 kJ/mol
Entropy at 298.15 K (vibrations below 60 cm^-1 counted as 60): 641.0 J/(mol K)
Rotational constants (GHz): 0.565, 0.172, 0.163